## Conformers, computed (isolated molecules, atoms numbered as in the SMILES, hydrogens last, ±0.4 kJ/mol)

### C[C@@]1(Br)C[C@H](S(N)(=O)=O)CC[C@@H]1/C=N/O

{"conformer": "1", "shape": "C4-C5-S6-N7 -63°; C5-S6-N7-H22 -116°; C11-C12-C13-N14 5°; C13-N14-O15-H30 -180°; C1 on C2 axial; Br3 on C2 equatorial; S6 on C5 equatorial; C13 on C12 axial", "delta_e_kj_per_mol": 0.0}
{"conformer": "2", "shape": "C4-C5-S6-N7 62°; C5-S6-N7-H22 -118°; C11-C12-C13-N14 4°; C13-N14-O15-H30 178°; C1 on C2 axial; Br3 on C2 equatorial; S6 on C5 equatorial; C13 on C12 axial", "delta_e_kj_per_mol": 1.5}
{"conformer": "3", "shape": "C4-C5-S6-N7 60°; C5-S6-N7-H22 117°; C11-C12-C13-N14 103°; C13-N14-O15-H30 -178°; C1 on C2 axial; Br3 on C2 equatorial; S6 on C5 equatorial; C13 on C12 axial", "delta_e_kj_per_mol": 1.9}
{"conformer": "4", "shape": "C4-C5-S6-N7 175°; C5-S6-N7-H22 117°; C11-C12-C13-N14 5°; C13-N14-O15-H30 178°; C1 on C2 axial; Br3 on C2 equatorial; S6 on C5 equatorial; C13 on C12 axial", "delta_e_kj_per_mol": 2.2}
{"conformer": "5", "shape": "C4-C5-S6-N7 -91°; C5-S6-N7-H22 96°; C11-C12-C13-N14 122°; C13-N14-O15-H30 180°; C1 on C2 equatorial; Br3 on C2 axial; S6 on C5 axial; C13 on C12 equatorial", "delta_e_kj_per_mol": 8.8}

### C[C@@]1(Br)CC[C@H](NC(=O)c2csnn2)OC1

{"conformer": "1", "shape": "C5-C6-N7-C8 150°; C6-N7-C8-O9 -3°; N7-C8-C10-C11 180°; C1 on C2 axial; Br3 on C2 equatorial; N7 on C6 axial", "delta_e_kj_per_mol": 0.0}
{"conformer": "2", "shape": "C5-C6-N7-C8 178°; C6-N7-C8-O9 162°; N7-C8-C10-C11 175°; C1 on C2 equatorial; Br3 on C2 axial; N7 on C6 equatorial", "delta_e_kj_per_mol": 13.4}
{"conformer": "3", "shape": "C5-C6-N7-C8 71°; C6-N7-C8-O9 -7°; N7-C8-C10-C11 178°", "delta_e_kj_per_mol": 15.2}
{"conformer": "4", "shape": "C5-C6-N7-C8 -178°; C6-N7-C8-O9 157°; N7-C8-C10-C11 164°; C1 on C2 axial; Br3 on C2 equatorial; N7 on C6 axial", "delta_e_kj_per_mol": 19.8}
{"conformer": "5", "shape": "C5-C6-N7-C8 79°; C6-N7-C8-O9 -5°; N7-C8-C10-C11 179°", "delta_e_kj_per_mol": 20.5}